**Enthalpies of homolysis (calculated, gas phase, 298.15 K, some bonds left out, machine-learned potential, ±0.4 kcal/mol)**

C#Cn1ccnn1:

bond  radicals formed                    enthalpy of homolysis (kcal/mol)
C-N   [C]#C + C1=CN=N[N]1                119.4
C-H   [C]#Cn1ccnn1 + hydrogen atom, [H]  129.4
C-H   C#Cn1[c]cnn1 + hydrogen atom, [H]  122.4
C-H   C#Cn1c[c]nn1 + hydrogen atom, [H]  120.1

CSc1cc(C)[nH]n1:

bond  radicals formed                           enthalpy of homolysis (kcal/mol)
C-S   methyl radical, [CH3] + Cc1cc([S])n[nH]1  68.0
C-S   C[S] + Cc1c[c]n[nH]1                      91.3
C-C   CSc1c[c][nH]n1 + methyl radical, [CH3]    111.2
C-H   [CH2]Sc1cc(C)[nH]n1 + hydrogen atom, [H]  94.7
C-H   CSc1[c]c(C)[nH]n1 + hydrogen atom, [H]    121.1
C-H   [CH2]c1cc(SC)n[nH]1 + hydrogen atom, [H]  90.0
N-H   CSC1=N[N]C(C)=C1 + hydrogen atom, [H]     95.3

CC(C)(S)CS:

bond  radicals formed                         enthalpy of homolysis (kcal/mol)
C-C   methyl radical, [CH3] + C[C](S)CS       82.7
C-S   C[C](C)CS + sulfanyl radical, [SH]      71.8
C-C   C[C](C)S + [CH2]S                       77.8
C-S   [CH2]C(C)(C)S + sulfanyl radical, [SH]  74.4
C-H   [CH2]C(C)(S)CS + hydrogen atom, [H]     101.7
S-H   CC(C)([S])CS + hydrogen atom, [H]       88.1
C-H   CC(C)(S)[CH]S + hydrogen atom, [H]      93.5
S-H   CC(C)(S)C[S] + hydrogen atom, [H]       86.9

FN1C=CCC1:

bond  radicals formed                    enthalpy of homolysis (kcal/mol)
F-N   fluorine atom, [F] + C1=C[N]CC1    53.1
C-H   FN1[C]=CCC1 + hydrogen atom, [H]   116.8
C-H   FN1C=[C]CC1 + hydrogen atom, [H]   115.9
C-H   FN1C=C[CH]C1 + hydrogen atom, [H]  83.3

OCCC1SCCS1:

bond  radicals formed                         enthalpy of homolysis (kcal/mol)
C-O   hydroxyl radical, [OH] + [CH2]CC1SCCS1  94.5
C-C   [CH2]O + [CH2]C1SCCS1                   86.4
O-H   [O]CCC1SCCS1 + hydrogen atom, [H]       105.2
C-H   O[CH]CC1SCCS1 + hydrogen atom, [H]      93.1
C-H   OC[CH]C1SCCS1 + hydrogen atom, [H]      98.1
C-H   OCC[C]1SCCS1 + hydrogen atom, [H]       85.8
C-H   OCCC1S[CH]CS1 + hydrogen atom, [H]      91.5

CC(C)(C)CSCBr:

bond  radicals formed                           enthalpy of homolysis (kcal/mol)
C-C   methyl radical, [CH3] + C[C](C)CSCBr      85.0
C-C   tert-butyl radical, C[C](C)C + [CH2]SCBr  80.8
C-S   [CH2]C(C)(C)C + [S]CBr                    76.2
C-S   CC(C)(C)C[S] + [CH2]Br                    72.1
C-Br  [CH2]SCC(C)(C)C + bromine atom, [Br]      62.6
C-H   [CH2]C(C)(C)CSCBr + hydrogen atom, [H]    102.1
C-H   CC(C)(C)[CH]SCBr + hydrogen atom, [H]     94.1
C-H   CC(C)(C)CS[CH]Br + hydrogen atom, [H]     92.6

[N-]=[N+]=NCO:

bond  radicals formed                            enthalpy of homolysis (kcal/mol)
C-N   [N]=[N+]=[N-] + [CH2]O                     72.6
C-O   [CH2]N=[N+]=[N-] + hydroxyl radical, [OH]  89.3
C-H   [N-]=[N+]=N[CH]O + hydrogen atom, [H]      91.7
O-H   [N-]=[N+]=NC[O] + hydrogen atom, [H]       105.9

CN=C[N+](=O)[O-]:

bond  radicals formed                            enthalpy of homolysis (kcal/mol)
C-N   methyl radical, [CH3] + [N]=C[N+](=O)[O-]  81.3
C-H   [CH2]N=C[N+](=O)[O-] + hydrogen atom, [H]  87.5
C-H   CN=[C][N+](=O)[O-] + hydrogen atom, [H]    101.3
C-N   [CH]=NC + O=[N+][O-]                       56.2